Bonds broken and formed (computed, gas phase, 298.15 K, bond dissociation enthalpies in kJ/mol, from a machine-learned potential, ±3 kJ/mol)

CC(C)(C)CNC(=O)c1cccc(CN)c1 + water (O) -> NCc1cccc(C(=O)NCO)c1 + isobutane (CC(C)C)
Broken: C-C in CC(C)(C)CNC(=O)c1cccc(CN)c1 339, O-H in water (O) 496
Formed: C-O in NCc1cccc(C(=O)NCO)c1 387, C-H in isobutane (CC(C)C) 405
ΔH = 835 - 792 = 43 kJ/mol